## Bond strengths (computed, gas phase, 298.15 K, from a machine-learned potential, ±0.5 kcal/mol)

### C=Cc1ccccc1C(=O)OC

| bond | radicals formed | bond dissociation enthalpy (kcal/mol) |
| --- | --- | --- |
| C-O | C=Cc1ccccc1C([O])=O + [CH3] | 86.2 |
| C-O | C=Cc1ccccc1[C]=O + C[O] | 98.2 |
| C-H | [CH2]OC(=O)c1ccccc1C=C + [H] | 99.1 |
| C-H | C=[C]c1ccccc1C(=O)OC + [H] | 101.9 |
| C-C | C=Cc1[c]cccc1 + CO[C]=O | 104.0 |
| C-H | [CH]=Cc1ccccc1C(=O)OC + [H] | 110.8 |
| C-H | C=Cc1[c]cccc1C(=O)OC + [H] | 112.5 |
| C-H | C=Cc1c[c]ccc1C(=O)OC + [H] | 112.6 |
| C-H | C=Cc1ccc[c]c1C(=O)OC + [H] | 113.1 |
| C-H | C=Cc1cc[c]cc1C(=O)OC + [H] | 113.2 |
| C-C | [CH]=C + COC(=O)c1[c]cccc1 | 113.5 |

### C=Cc1ccccc1C(C)=O

| bond | radicals formed | bond dissociation enthalpy (kcal/mol) |
| --- | --- | --- |
| C-C | C=Cc1ccccc1[C]=O + [CH3] | 82.3 |
| C-C | C=Cc1[c]cccc1 + C[C]=O | 93.8 |
| C-H | [CH2]C(=O)c1ccccc1C=C + [H] | 95.7 |
| C-H | C=[C]c1ccccc1C(C)=O + [H] | 101.3 |
| C-H | [CH]=Cc1ccccc1C(C)=O + [H] | 110.9 |
| C-H | C=Cc1ccc[c]c1C(C)=O + [H] | 111.2 |
| C-C | [CH]=C + CC(=O)c1[c]cccc1 | 111.4 |
| C-H | C=Cc1[c]cccc1C(C)=O + [H] | 112.4 |
| C-H | C=Cc1c[c]ccc1C(C)=O + [H] | 112.7 |
| C-H | C=Cc1cc[c]cc1C(C)=O + [H] | 113.1 |

### C=Cc1ccccc1C(F)(F)F

| bond | radicals formed | bond dissociation enthalpy (kcal/mol) |
| --- | --- | --- |
| C-H | C=[C]c1ccccc1C(F)(F)F + [H] | 102.2 |
| C-C | C=Cc1[c]cccc1 + F[C](F)F | 108.2 |
| C-H | [CH]=Cc1ccccc1C(F)(F)F + [H] | 111.1 |
| C-H | C=Cc1[c]cccc1C(F)(F)F + [H] | 112.5 |
| C-H | C=Cc1c[c]ccc1C(F)(F)F + [H] | 112.9 |
| C-H | C=Cc1cc[c]cc1C(F)(F)F + [H] | 113.6 |
| C-H | C=Cc1ccc[c]c1C(F)(F)F + [H] | 113.8 |
| C-C | [CH]=C + FC(F)(F)c1[c]cccc1 | 115.4 |
| C-F | C=Cc1ccccc1[C](F)F + [F] | 120.0 |